**Bond lengths and angles of C1C[C@H]2CCO[C@@]2(CO[C@H]2C[C@@H]3CCN[C@H]3N2)C1 (computed, isolated molecules, atoms numbered as in the SMILES, hydrogens last)**

bond: length (Å)
C1-C2: 1.528
C2-C3: 1.533
C3-C4: 1.529
C4-C5: 1.521
C5-O6: 1.421
O6-C7: 1.431
C7-C8: 1.514
C8-O9: 1.413
O9-C10: 1.410
C10-C11: 1.545
C11-C12: 1.516
C12-C13: 1.516
C13-C14: 1.574
C14-N15: 1.492
N15-C16: 1.453
C16-N17: 1.445
C7-C18: 1.538
C18-C1: 1.527
C7-C3: 1.555
N17-C10: 1.475
C16-C12: 1.510
C1-H19: 1.091
C1-H20: 1.089
C2-H21: 1.089
C2-H22: 1.094
C3-H23: 1.090
C4-H24: 1.090
C4-H25: 1.090
C5-H26: 1.097
C5-H27: 1.087
C8-H28: 1.094
C8-H29: 1.097
C10-H30: 1.096
C11-H31: 1.092
C11-H32: 1.086
C12-H33: 1.095
C13-H34: 1.091
C13-H35: 1.088
C14-H36: 1.088
C14-H37: 1.088
N15-H38: 1.015
C16-H39: 1.102
N17-H40: 1.009
C18-H41: 1.092
C18-H42: 1.089

angle: value (degrees)
C2-C1-C18: 102.5
C1-C2-C3: 104.1
C2-C3-C4: 115.0
C2-C3-C7: 105.5
C4-C3-C7: 103.4
C3-C4-C5: 101.7
C4-C5-O6: 104.5
C5-O6-C7: 107.7
O6-C7-C8: 105.1
O6-C7-C18: 112.5
O6-C7-C3: 106.7
C8-C7-C18: 113.3
C8-C7-C3: 113.6
C18-C7-C3: 105.7